## Vibrations (computed, isolated molecules, harmonic)

### CC[C@]12OCC[C@H]1[C@@H]([N+](=O)[O-])C[C@@H](C[C@@H]1CCCN1)[C@H]2SC, C16H28N2O3S

Frequencies (harmonic, cm-1): 31, 40, 44, 58, 60, 76, 85, 94, 110, 130, 143, 158, 172, 178, 199, 210, 214, 233, 246, 250, 285, 288, 308, 341, 373, 443, 469, 480, 513, 525, 547, 555, 593, 611, 646, 686, 724, 735, 742, 766, 776, 807, 827, 836, 859, 883, 902, 913, 919, 934, 946, 954, 971, 977, 981, 997, 998, 1003, 1012, 1035, 1068, 1070, 1073, 1082, 1105, 1110, 1116, 1143, 1152, 1167, 1170, 1185, 1198, 1205, 1223, 1231, 1238, 1255, 1256, 1260, 1279, 1285, 1294, 1304, 1317, 1320, 1327, 1333, 1337, 1349, 1350, 1370, 1373, 1380, 1385, 1390, 1396, 1399, 1404, 1414, 1416, 1418, 1448, 1470, 1473, 1483, 1492, 1496, 1498, 1506, 1510, 1511, 1514, 1527, 1529, 1605, 2930, 2957, 3006, 3031, 3035, 3039, 3041, 3043, 3055, 3058, 3061, 3075, 3076, 3078, 3079, 3084, 3086, 3088, 3097, 3107, 3109, 3110, 3128, 3128, 3133, 3134, 3154, 3514
Zero-point energy: 275.3 kcal/mol
Entropy at 298.15 K (vibrations below 60 cm^-1 counted as 60): 658.9 J/(mol K)
Rotational constants (GHz): 0.384, 0.183, 0.161

### CC[C@]12OCC[C@H]1C[C@H]2/C=N\OC(C)C, C12H21NO2

Frequencies (harmonic, cm-1): 23, 38, 70, 76, 91, 126, 147, 180, 213, 216, 226, 251, 265, 287, 315, 352, 374, 418, 449, 475, 512, 558, 612, 622, 650, 699, 787, 803, 837, 872, 892, 897, 903, 923, 935, 939, 959, 974, 989, 996, 1011, 1021, 1055, 1072, 1095, 1124, 1140, 1156, 1163, 1168, 1179, 1196, 1201, 1209, 1232, 1257, 1266, 1293, 1304, 1315, 1324, 1342, 1346, 1366, 1381, 1392, 1397, 1411, 1415, 1419, 1484, 1487, 1488, 1491, 1494, 1500, 1506, 1516, 1519, 1531, 1675, 3004, 3032, 3038, 3039, 3044, 3048, 3057, 3058, 3066, 3075, 3098, 3110, 3111, 3114, 3121, 3125, 3130, 3133, 3134, 3139, 3184
Zero-point energy: 199.8 kcal/mol
Entropy at 298.15 K (vibrations below 60 cm^-1 counted as 60): 526.2 J/(mol K)
Rotational constants (GHz): 1.064, 0.327, 0.299

### CC[C@]12OCC[C@H]1NC[C@@]1(C(=O)OC)CCCN[C@H]12, C14H24N2O3

Frequencies (harmonic, cm-1): 28, 63, 74, 101, 129, 137, 156, 161, 173, 187, 206, 218, 258, 262, 283, 308, 323, 353, 366, 402, 422, 444, 456, 486, 512, 533, 572, 615, 658, 672, 732, 764, 768, 782, 796, 813, 833, 858, 881, 891, 904, 909, 948, 966, 976, 986, 1010, 1027, 1042, 1055, 1056, 1066, 1092, 1107, 1113, 1125, 1158, 1169, 1182, 1185, 1187, 1199, 1214, 1221, 1230, 1248, 1262, 1264, 1275, 1283, 1295, 1311, 1316, 1340, 1359, 1369, 1371, 1384, 1391, 1394, 1398, 1407, 1414, 1423, 1476, 1482, 1486, 1490, 1494, 1496, 1497, 1503, 1504, 1507, 1508, 1510, 1521, 1536, 1764, 3008, 3021, 3034, 3038, 3047, 3050, 3061, 3064, 3072, 3073, 3074, 3091, 3094, 3098, 3100, 3103, 3110, 3114, 3128, 3131, 3146, 3177, 3509, 3515
Zero-point energy: 240.1 kcal/mol
Entropy at 298.15 K (vibrations below 60 cm^-1 counted as 60): 555.5 J/(mol K)
Rotational constants (GHz): 0.612, 0.321, 0.297

### CC[C@]12OCC[C@H]1NC[C@@]1(C(=O)OC)CCCN[C@@H]12, C14H24N2O3

Frequencies (harmonic, cm-1): 49, 67, 83, 88, 119, 126, 148, 169, 189, 191, 208, 228, 246, 250, 282, 310, 313, 345, 367, 392, 398, 421, 466, 480, 500, 555, 583, 596, 614, 664, 687, 765, 785, 789, 800, 819, 847, 869, 882, 905, 919, 926, 944, 968, 982, 998, 1014, 1031, 1039, 1060, 1076, 1082, 1099, 1123, 1130, 1149, 1162, 1169, 1182, 1184, 1188, 1211, 1213, 1225, 1226, 1235, 1248, 1267, 1282, 1301, 1312, 1324, 1334, 1345, 1361, 1373, 1381, 1384, 1390, 1396, 1403, 1411, 1420, 1431, 1476, 1482, 1485, 1490, 1496, 1497, 1498, 1501, 1506, 1506, 1509, 1517, 1518, 1536, 1752, 2888, 2918, 3013, 3014, 3038, 3041, 3042, 3054, 3060, 3061, 3066, 3070, 3084, 3092, 3098, 3108, 3112, 3123, 3128, 3134, 3142, 3177, 3508, 3549
Zero-point energy: 239.9 kcal/mol
Entropy at 298.15 K (vibrations below 60 cm^-1 counted as 60): 556.6 J/(mol K)
Rotational constants (GHz): 0.550, 0.355, 0.327

### CC[C@]12S[C@H](Br)CC[C@H]1CCCC[C@@]2(C(C)=O)S(N)(=O)=O, C14H24BrNO3S2

Frequencies (harmonic, cm-1): 51, 56, 80, 104, 120, 129, 142, 149, 160, 181, 192, 199, 209, 223, 232, 252, 257, 273, 285, 292, 300, 312, 325, 348, 357, 381, 382, 400, 439, 456, 462, 495, 500, 518, 538, 569, 574, 589, 619, 690, 721, 726, 746, 768, 795, 809, 845, 873, 879, 896, 919, 925, 952, 963, 980, 986, 1021, 1046, 1056, 1069, 1074, 1094, 1099, 1122, 1132, 1137, 1148, 1157, 1167, 1178, 1193, 1194, 1208, 1246, 1265, 1287, 1295, 1326, 1329, 1334, 1343, 1372, 1380, 1384, 1386, 1388, 1395, 1402, 1403, 1407, 1411, 1424, 1474, 1485, 1487, 1492, 1494, 1499, 1503, 1510, 1519, 1526, 1532, 1612, 1744, 3025, 3034, 3042, 3043, 3044, 3053, 3054, 3061, 3062, 3073, 3078, 3088, 3090, 3104, 3115, 3119, 3126, 3129, 3131, 3146, 3146, 3168, 3420, 3591
Zero-point energy: 237.8 kcal/mol
Entropy at 298.15 K (vibrations below 60 cm^-1 counted as 60): 628.2 J/(mol K)
Rotational constants (GHz): 0.339, 0.181, 0.156

### CC[C@]12S[C@H](Br)CC[C@@H]1CCCC[C@@]2(C(C)=O)S(N)(=O)=O, C14H24BrNO3S2

Frequencies (harmonic, cm-1): 35, 46, 68, 86, 121, 122, 136, 157, 178, 183, 191, 195, 201, 218, 229, 238, 242, 266, 272, 282, 307, 315, 318, 342, 349, 365, 379, 390, 399, 419, 462, 483, 502, 523, 540, 551, 579, 606, 612, 652, 729, 742, 763, 767, 791, 832, 837, 849, 880, 892, 909, 920, 949, 964, 990, 996, 1015, 1034, 1058, 1062, 1082, 1088, 1112, 1114, 1128, 1132, 1136, 1151, 1173, 1174, 1191, 1205, 1217, 1233, 1262, 1280, 1298, 1321, 1333, 1345, 1350, 1361, 1378, 1380, 1388, 1393, 1398, 1402, 1404, 1409, 1417, 1422, 1473, 1482, 1486, 1489, 1496, 1499, 1502, 1512, 1516, 1521, 1526, 1616, 1742, 3021, 3036, 3042, 3044, 3049, 3052, 3052, 3061, 3063, 3066, 3070, 3090, 3097, 3107, 3114, 3123, 3131, 3135, 3141, 3148, 3163, 3166, 3452, 3594
Zero-point energy: 237.4 kcal/mol
Entropy at 298.15 K (vibrations below 60 cm^-1 counted as 60): 634.8 J/(mol K)
Rotational constants (GHz): 0.328, 0.188, 0.157